# Electron affinities of radicals, computed (isolated molecules, 298.15 K, machine-learned potential, ±0.4 kcal/mol)

| radical | anion | electron affinity (kcal/mol) |
| --- | --- | --- |
| C1C[N]1 | C1C[N-]1 | 16.2 |